**Conformers, calculated (gas phase, atoms numbered as in the SMILES, hydrogens last, ±0.4 kJ/mol)**

CC(=O)COC(=O)[C@@H](N)F:

conformer	shape	relative energy (kJ/mol)
1	C1-C2-C4-O5 -174°; C2-C4-O5-C6 74°; C4-O5-C6-O7 3°; O5-C6-C8-N9 153°; C6-C8-N9-H17 48°	0.00
2	C1-C2-C4-O5 7°; C2-C4-O5-C6 78°; C4-O5-C6-O7 -3°; O5-C6-C8-N9 145°; C6-C8-N9-H17 176°	1.01
3	C1-C2-C4-O5 -6°; C2-C4-O5-C6 85°; C4-O5-C6-O7 1°; O5-C6-C8-N9 -51°; C6-C8-N9-H17 58°	1.93
4	C1-C2-C4-O5 179°; C2-C4-O5-C6 173°; C4-O5-C6-O7 -1°; O5-C6-C8-N9 144°; C6-C8-N9-H17 176°	8.39

CC(=O)COC(=O)[C@@H](N)NC(C)=O:

conformer	shape	relative energy (kJ/mol)
1	C1-C2-C4-O5 -176°; C2-C4-O5-C6 72°; C4-O5-C6-O7 13°; O5-C6-C8-N9 85°; C6-C8-N9-H20 -143°	0.00
2	C1-C2-C4-O5 -174°; C2-C4-O5-C6 71°; C4-O5-C6-O7 12°; O5-C6-C8-N9 84°; C6-C8-N9-H20 -143°	0.06
3	C1-C2-C4-O5 -15°; C2-C4-O5-C6 -77°; C4-O5-C6-O7 5°; O5-C6-C8-N9 -166°; C6-C8-N9-H20 60°	1.36
4	C1-C2-C4-O5 9°; C2-C4-O5-C6 78°; C4-O5-C6-O7 -2°; O5-C6-C8-N9 63°; C6-C8-N9-H20 -59°	6.20
5	C1-C2-C4-O5 -173°; C2-C4-O5-C6 71°; C4-O5-C6-O7 10°; O5-C6-C8-N9 82°; C6-C8-N9-H20 61°	6.31

CC(=O)COC(=O)[C@@H](N)O:

conformer	shape	relative energy (kJ/mol)
1	C1-C2-C4-O5 -177°; C2-C4-O5-C6 69°; C4-O5-C6-O7 9°; O5-C6-C8-N9 66°; C6-C8-N9-H17 56°; hydrogen bond O10-H···O7 2.07 Å	0.00
2	C1-C2-C4-O5 172°; C2-C4-O5-C6 -73°; C4-O5-C6-O7 -3°; O5-C6-C8-N9 81°; C6-C8-N9-H17 -176°; hydrogen bond O10-H···O7 2.16 Å	0.18
3	C1-C2-C4-O5 -177°; C2-C4-O5-C6 75°; C4-O5-C6-O7 17°; O5-C6-C8-N9 -47°; C6-C8-N9-H17 -179°; hydrogen bond O10-H···O3 2.21 Å	2.51
4	C1-C2-C4-O5 14°; C2-C4-O5-C6 76°; C4-O5-C6-O7 0°; O5-C6-C8-N9 70°; C6-C8-N9-H17 -72°; hydrogen bond O10-H···O7 2.19 Å	6.38